## Torsional profiles, calculated (gas phase, the rest relaxed at each angle, atoms numbered as in the SMILES, hydrogens last, machine-learned potential, ±0.004 eV)

### P/C=C/c1ccco1

C2-C3-C4-C5 angle (degrees)	relative energy (eV)
0	0.058
60	0.163
120	0.199
180	0.000
240	0.199
300	0.163

### C=Cc1ccc(Cl)cc1

C1-C2-C3-C4 angle (degrees)	relative energy (eV)
0	0.000
60	0.090
120	0.089
180	0.000
240	0.089
300	0.090

### PCS

P1-C2-S3-H8 angle (degrees)	relative energy (eV)
0	0.054
60	0.000
120	0.075
180	0.054
240	0.075
300	0.000